Isomers (calculated, isolated molecules, 298.15 K, machine-learned potential, ±0.9 kJ/mol)

C6H12O4S:

isomer	ΔH relative to the lowest isomer listed (kJ/mol)
C[S@@](=O)[C@H](CCCO)C(=O)O	0.0
C[S@@](=O)[C@@H](CCCO)C(=O)O	5.2

C11H10S:

isomer	ΔH relative to the lowest isomer listed (kJ/mol)
C#CC/C=C/C(=C)c1cccs1	0.0
C#CC/C=C\C(=C)c1cccs1	7.7